**Computed conformers of OB(O)c1c(C(F)F)c2ccccc2c2ccccc12 (gas phase, atoms numbered as in the SMILES, hydrogens last, ±0.4 kJ/mol)**

{"conformer": "1", "shape": "H21-O1-B2-O3 5°; O1-B2-O3-H22 -179°; O1-B2-C4-C5 101°; C4-C5-C6-F7 110°", "relative_energy_kj_per_mol": 0.00}
{"conformer": "2", "shape": "H21-O1-B2-O3 -179°; O1-B2-O3-H22 0°; O1-B2-C4-C5 74°; C4-C5-C6-F7 -118°", "relative_energy_kj_per_mol": 1.87}
{"conformer": "3", "shape": "H21-O1-B2-O3 -5°; O1-B2-O3-H22 -179°; O1-B2-C4-C5 -90°; C4-C5-C6-F7 109°", "relative_energy_kj_per_mol": 2.30}
{"conformer": "4", "shape": "H21-O1-B2-O3 -6°; O1-B2-O3-H22 6°; O1-B2-C4-C5 -90°; C4-C5-C6-F7 112°", "relative_energy_kj_per_mol": 15.87}